# Reaction enthalpies from bond strengths (computed, isolated molecules, 298.15 K, bond dissociation enthalpies in kcal/mol, ±0.6 kcal/mol)

C#CCNC(=O)c1cccc(C(C)C)c1 + water (O) -> C#CCNC(=O)c1cccc(O)c1 + propane (CCC): ΔH 9.3 kcal/mol
  broken: C-C in C#CCNC(=O)c1cccc(C(C)C)c1 101.3, O-H in water (O) 118.6
  formed: C-O in C#CCNC(=O)c1cccc(O)c1 112.2, C-H in propane (CCC) 98.4